Tautomers, computed (isolated molecules, 298.15 K, ±2 kJ/mol)

tautomer A	tautomer B	ΔH (A to B) (kJ/mol)	ΔG (A to B) (kJ/mol)
C#CCCCC=C(O)OC	C#CCCCCC(=O)OC	-107.2	-107.7
CSCOC(O)=C(N)C(C)(C)C	CSCOC(=O)C(N)C(C)(C)C	-108.2	-107.3
CSCOC(O)C(=N)C(C)(C)C	CSCOC(=O)C(N)C(C)(C)C	-90.2	-90.7